# Calculated geometry and vibrations of COC(=O)[C@@H]1CC[C@@H]2C[C@H](OC)C[C@@H]21, C11H18O3 (isolated molecules, Å, at the energy minimum)

32
COC(=O)[C@@H]1CC[C@@H]2C[C@H](OC)C[C@@H]21 C11H18O3
O -0.7699 2.7977 -0.1163
O 2.0089 -1.4748 -1.8445
C -0.5076 -0.5301 0.6916
C -0.8049 0.8533 1.3169
C 0.9964 -0.0333 2.5904
C 1.7977 -1.3742 0.5429
H 0.6063 -2.5611 -0.8119
O -2.5884 1.4832 -0.0763
H 0.3735 -2.0435 2.0239
H 1.2049 1.5941 1.1666
H -3.2454 3.3542 -0.6953
C -1.3490 1.8338 0.3168
C 0.5180 1.2675 1.9491
H 0.5141 0.4702 -0.9572
C 1.0876 -1.5721 -0.7837
H 0.6916 -0.9744 -3.3727
C 0.0165 -0.4823 -0.7509
H 0.4119 2.0899 2.6540
H -4.1347 1.9239 -1.2899
H 0.4314 -0.2146 3.5069
H -1.5614 0.7240 2.0943
H 2.0538 -0.0192 2.8527
H -0.7781 -0.6155 -1.4837
H -1.3898 -1.1658 0.7422
C 1.4227 -1.7391 -3.0986
H 2.4355 -0.4917 0.4425
C 0.6694 -1.1102 1.5457
H 2.2226 -1.7425 -3.8334
H 0.9276 -2.7158 -3.1030
C -3.1570 2.3386 -1.0724
H -2.5349 2.3458 -1.9641
H 2.4307 -2.2159 0.8174

Harmonic vibrations (cm^-1): 31, 58, 64, 101, 109, 154, 159, 181, 212, 222, 273, 324, 340, 351, 429, 449, 479, 532, 543, 571, 680, 710, 779, 818, 841, 886, 910, 919, 944, 959, 985, 997, 1014, 1038, 1058, 1074, 1086, 1117, 1134, 1152, 1175, 1185, 1186, 1207, 1216, 1224, 1228, 1232, 1250, 1271, 1278, 1298, 1310, 1320, 1324, 1344, 1362, 1364, 1379, 1402, 1404, 1479, 1481, 1493, 1496, 1496, 1501, 1506, 1509, 1516, 1518, 1791, 2958, 2996, 3032, 3039, 3041, 3049, 3056, 3061, 3062, 3067, 3086, 3097, 3106, 3113, 3118, 3138, 3143, 3175
Zero-point energy: 176.9 kcal/mol
Entropy at 298.15 K (vibrations below 60 cm^-1 counted as 60): 492.6 J/(mol K)
Rotational constants (GHz): 0.910, 0.508, 0.373